Enthalpies of isomers (computed, gas phase, 298.15 K, from a machine-learned potential, ±1.6 kJ/mol)

**C10H17F**

isomer: enthalpy above the lowest of these (kJ/mol)
C#CC[C@@H](CCF)C(C)(C)C: 232
CC(C)(C)/C(=C/CF)C1CC1: 214
F[C@@H](CC1CCC1)C1CCC1: 210
C=C[C@@H](F)C[C@H](C=C)C(C)C: 176
FC[C@H]1CC[C@H](C2CC2)CC1: 125
C=CC[C@H]1CC[C@@H](CF)CC1: 108
CC(C)(C)C1=CCC[C@@H]1CF: 103
C=C(C)[C@H]1CC[C@H](CF)CC1: 92
CC(C)(C)[C@@H]1C=CCC[C@H]1F: 82
CC1(F)C[C@@H]2CCCC[C@H]2C1: 8
F[C@@H]1CCC[C@@H]2CCCC[C@H]21: 0

**C16H22OS**

c1ccc(C[C@@H]2CS[C@@H]3CCCOCC[C@H]23)cc1: 11
c1ccc(C[C@@H]2CS[C@H]3CCCOCC[C@H]23)cc1: 10
c1ccc(C[C@@H]2CS[C@H]3CCCOCC[C@@H]23)cc1: 3
c1ccc(C[C@@H]2CS[C@@H]3CCCOCC[C@@H]23)cc1: 0